Conformers of C=CCNS(=O)(=O)CC(C)=O (computed, isolated molecules, atoms numbered as in the SMILES, hydrogens last, ±0.4 kJ/mol):

conformer: shape | ΔE (kJ/mol)
1: C1-C2-C3-N4 119°; C2-C3-N4-S5 162°; C3-N4-S5-O6 -50°; N4-S5-C8-C9 63°; S5-C8-C9-C10 100° | 0.00
2: C1-C2-C3-N4 122°; C2-C3-N4-S5 -173°; C3-N4-S5-O6 49°; N4-S5-C8-C9 -63°; S5-C8-C9-C10 -101° | 6.25
3: C1-C2-C3-N4 -118°; C2-C3-N4-S5 180°; C3-N4-S5-O6 -47°; N4-S5-C8-C9 64°; S5-C8-C9-C10 100° | 6.29
4: C1-C2-C3-N4 120°; C2-C3-N4-S5 166°; C3-N4-S5-O6 164°; N4-S5-C8-C9 -45°; S5-C8-C9-C10 -76° | 8.87